**Geometry, computed (gas phase, Å, at the energy minimum)**

27
C11H11NO4
C -0.04 0.28 2.34
C 0.17 -0.22 -0.59
C -0.77 -1.13 -1.09
C 2.16 -0.95 2.49
O -3.02 2.30 -3.36
O 2.99 -0.06 1.72
C -0.96 1.56 -1.76
O -3.76 0.27 -3.51
H 2.16 -0.58 3.52
O 3.01 0.78 -0.35
H -0.70 -2.18 -0.83
H 0.80 1.83 -0.58
N -2.97 1.10 -3.10
H 1.55 -1.72 0.00
H 0.50 1.22 2.21
H -0.25 0.16 3.40
H -1.05 2.60 -2.04
C -1.81 -0.71 -1.91
H -2.54 -1.39 -2.30
H -0.98 0.37 1.80
H 0.25 -1.82 1.99
C 1.21 -0.74 0.36
H 2.59 -1.95 2.46
C 0.07 1.12 -0.93
C 2.48 0.10 0.48
C 0.79 -0.89 1.83
C -1.88 0.64 -2.23
SMILES: C[C@@H]1COC(=O)[C@@H]1c1ccc([N+](=O)[O-])cc1

21
C6H12N2O
O -0.18 1.33 1.57
C -1.24 0.63 -0.97
C -0.31 1.38 2.98
H 0.54 0.90 3.46
N 1.19 0.82 -0.75
H -0.34 2.43 3.26
H 0.35 -2.52 -2.77
H 1.03 -1.82 -0.46
H -1.23 0.90 3.30
H 1.23 0.99 -1.75
H -0.56 -1.02 -2.95
H -1.00 -0.56 1.40
C 0.01 0.04 -0.41
C -0.11 0.01 1.11
H 0.78 -0.49 1.50
H 1.20 -0.98 -2.79
N -2.20 1.07 -1.45
H -0.72 -1.97 -0.62
C 0.29 -1.48 -2.45
H 1.13 1.72 -0.29
C 0.15 -1.39 -0.94
SMILES: CC[C@@](N)(C#N)COC

28
C8H7F4N3O4S2
O 0.85 -2.58 -1.45
H -3.06 0.14 -2.35
H -0.48 0.55 2.22
C 0.68 0.74 -0.55
H 1.63 -0.70 -3.02
F 1.35 1.33 3.95
C 1.05 1.00 0.78
C -0.33 -0.38 -0.62
C -0.11 -1.05 0.77
N 0.66 -0.90 -3.20
N 1.91 1.99 0.93
S 2.22 2.52 -0.58
S -0.07 -1.61 -1.95
F -0.07 -0.19 4.48
O -2.46 0.18 0.30
N 1.25 1.52 -1.45
C -1.76 0.19 -0.68
H 0.69 -1.77 0.68
H -2.78 1.77 -1.67
H 0.15 -0.12 -3.58
C -2.32 0.82 -1.94
C 1.14 0.01 3.94
C 0.36 0.06 1.73
F -1.35 1.06 -2.90
F 2.04 -0.57 4.70
O -1.39 -1.96 -2.36
H -1.01 -1.54 1.13
O 1.23 -0.51 2.70
SMILES: NS(=O)(=O)[C@@]1(C(=O)CF)C[C@@H](OC(F)(F)F)c2nsnc21

28
C8H7F4N3O4S2
F -3.18 -3.11 0.61
C -1.42 -0.93 0.41
O -2.77 -1.02 -0.06
C 1.54 2.85 -0.59
F 2.08 3.59 -1.61
S -1.19 1.89 3.01
C -3.16 -2.25 -0.42
H -1.02 0.01 -1.48
N 0.03 1.99 1.93
S 2.01 -0.44 0.51
C -1.29 0.20 1.38
O 1.04 1.26 -2.30
C -0.17 0.99 1.09
C -0.45 -0.52 -0.71
H 0.70 3.39 -0.16
H 2.62 -2.15 -0.79
F -4.38 -2.18 -0.92
N 2.62 -1.14 -0.82
O 2.94 0.52 1.00
O 1.48 -1.48 1.33
H 0.03 -1.36 -1.19
F -2.35 -2.79 -1.34
C 1.06 1.52 -1.13
H 3.48 -0.72 -1.15
H -1.13 -1.87 0.88
C 0.57 0.48 -0.11
H 2.29 2.69 0.19
N -1.97 0.58 2.44
SMILES: NS(=O)(=O)[C@@]1(C(=O)CF)C[C@H](OC(F)(F)F)c2nsnc21

33
C13H17NO2
H -1.28 1.69 1.59
C 0.07 -0.75 1.40
H -0.21 0.95 -5.94
C 1.41 1.26 2.14
C -1.02 -2.39 3.06
H -1.06 -0.40 -0.30
C -0.94 1.01 -3.93
H 2.43 -0.58 -2.92
H 0.38 -0.12 3.41
C 0.20 0.38 2.45
H 0.99 -1.33 1.41
H -0.01 -2.73 3.28
H -1.32 -1.71 3.86
C -0.67 0.72 -2.59
H -0.96 1.99 3.29
C -1.07 1.21 2.54
C -1.09 -1.66 1.75
N -0.13 -0.24 0.06
H 1.95 -0.07 -5.32
H -1.94 0.61 2.81
H 1.53 2.01 2.93
H 2.32 0.67 2.07
C 0.54 0.14 -2.24
C 1.49 -0.14 -3.22
C 0.90 -0.20 -0.83
C -0.00 0.73 -4.91
O 2.06 -0.41 -0.49
H -1.71 -3.23 3.05
O -2.05 -1.77 1.01
H -1.41 0.97 -1.84
H -1.88 1.47 -4.20
C 1.22 0.15 -4.55
H 1.27 1.78 1.20
SMILES: CC(=O)[C@@H](NC(=O)c1ccccc1)C(C)C